## Computed deprotonation enthalpies (gas phase, 298.15 K, machine-learned potential, ±2 kJ/mol)

### CC(C)(C)c1cscc1CO

ion formed	atom	deprotonation enthalpy (kJ/mol)
CC(C)(C)c1cscc1C[O-]	O	1527

### CC(C)(C)c1cscc1N

ion formed	atom	deprotonation enthalpy (kJ/mol)
CC(C)(C)c1cscc1[NH-]	N	1526

### CC(C)(C)c1cscc1S(C)(=O)=O

ion formed	atom	deprotonation enthalpy (kJ/mol)
[CH2-]S(=O)(=O)c1cscc1C(C)(C)C	C	1511